Conformers of F[C@H]1CC[C@]2(OCN3CCCO[C@H]4CCN[C@@H]4C3)CCC[C@H]2C1, computed (isolated molecules, atoms numbered as in the SMILES, hydrogens last, from a machine-learned potential, ±0.1 kcal/mol):

conformer	shape	relative energy (kcal/mol)
1	C4-C5-O6-C7 -54°; C5-O6-C7-N8 -147°; O6-C7-N8-C9 72°; F1 on C2 equatorial; O6 on C5 axial; C19 on C5 equatorial; C21 on C22 equatorial; hydrogen bond N16-H···O6 2.03 Å	0.00
2	C4-C5-O6-C7 -178°; C5-O6-C7-N8 167°; O6-C7-N8-C9 70°; F1 on C2 equatorial; O6 on C5 axial; C19 on C5 equatorial; C21 on C22 equatorial; hydrogen bond N16-H···O6 2.09 Å	4.08
3	C4-C5-O6-C7 -54°; C5-O6-C7-N8 -158°; O6-C7-N8-C9 -65°	5.48
4	C4-C5-O6-C7 -81°; C5-O6-C7-N8 76°; O6-C7-N8-C9 -168°	6.60